## Reaction energies, calculated (gas phase, 298.15 K, machine-learned potential, ±0.04 eV)

| reaction | heat of reaction (eV) |
| --- | --- |
| c1ccc(C2CCN(c3ccccc3)CC2)cc1 + O[N+](=O)[O-] (nitric acid) ⇌ O=[N+]([O-])c1ccccc1C1CCN(c2ccccc2)CC1 + O (water) | -1.205 |
| c1ccc(CC2CCNCC2)cc1 + C (methane) ⇌ CC1CCNCC1 + Cc1ccccc1 (toluene) | 0.143 |
| c1ccc(CN2CCCCC2)cc1 + O[N+](=O)[O-] (nitric acid) ⇌ O=[N+]([O-])c1cccc(CN2CCCCC2)c1 + O (water) | -1.348 |
| c1ccc(N2CCC(C3CC3)CC2)cc1 + ClCl (chlorine) ⇌ ClC1(C2CC2)CCN(c2ccccc2)CC1 + Cl (hydrogen chloride) | -1.421 |
| c1ccc(N2CCCCC2)cc1 + ClCl (chlorine) ⇌ ClC1CCCN(c2ccccc2)C1 + Cl (hydrogen chloride) | -1.377 |
| BrN1CCN(Br)CC1 + ClCl (chlorine) ⇌ ClC1CN(Br)CCN1Br + Cl (hydrogen chloride) | -1.230 |